# Computed reaction thermochemistry (isolated molecules, 298.15 K, ±0.03 eV)

reaction: type; heat of reaction (eV); ΔG (eV)
C=COC(C=C)C(=O)O + [H][H] (hydrogen) ⇌ C=COC(CC)C(=O)O: hydrogenation of the C=C bond; -1.417; -1.046
C=COC(C=C)C(=O)O + CO (methanol) ⇌ C=COC(C=C)C(=O)OC + O (water): esterification with methanol; -0.232; -0.189
C=COC(C=C)C(C)=O + [H][H] (hydrogen) ⇌ C=CC(OCC)C(C)=O: hydrogenation of the C=C bond; -1.168; -0.827
C=COC(C=C)C(C)=O + [H][H] (hydrogen) ⇌ C=COC(C=C)C(C)O: hydrogenation of the C=O bond; -0.679; -0.326
C=COC(C=C)C(C)C + Cl (hydrogen chloride) ⇌ C=CC(OC(C)Cl)C(C)C: addition of hydrogen chloride to the C=C bond; -0.840; -0.391
C=COC(C=C)C(C)C + C (methane) ⇌ C=C (ethylene) + C=COC(C)C(C)C: exchange of groups with methane; 0.183; 0.146
C=COC(C=C)C1CC1 + [H][H] (hydrogen) ⇌ C=COC(CC)C1CC1: hydrogenation of the C=C bond; -1.345; -1.002
C=COC(C=C)C1CC1 + ClCl (chlorine) ⇌ C=COC(Cl)(C=C)C1CC1 + Cl (hydrogen chloride): chlorination of a saturated carbon; -1.378; -1.353